Electron affinities of radicals, calculated (isolated molecules, 298.15 K, from a machine-learned potential, ±0.4 kcal/mol)

| radical | anion | electron affinity (kcal/mol) |
| --- | --- | --- |
| [CH2]C(=O)CC(N)=S | [CH2-]C(=O)CC(N)=S | 62.8 |
| C=CCC([NH])=S | C=CCC([NH-])=S | 65.4 |
| CC(=O)[CH]C(N)=S | CC(=O)[CH-]C(N)=S | 67.3 |
| C#CCCC([NH])=S | C#CCCC([NH-])=S | 68.9 |
| CC(=O)CC([NH])=S | CC(=O)CC([NH-])=S | 72.5 |
| [C]#CCCC(N)=S | [C-]#CCCC(N)=S | 85.2 |